## Calculated conformers of C=CCNC(=O)[C@H](N)CC (isolated molecules, atoms numbered as in the SMILES, hydrogens last, from a machine-learned potential, ±0.4 kJ/mol)

{"conformer": "1", "shape": "C1-C2-C3-N4 -119°; C2-C3-N4-C5 -91°; C3-N4-C5-O6 -6°; N4-C5-C7-N8 10°; C5-C7-N8-H18 81°", "relative_energy_kj_per_mol": 0.0}
{"conformer": "2", "shape": "C1-C2-C3-N4 121°; C2-C3-N4-C5 121°; C3-N4-C5-O6 0°; N4-C5-C7-N8 19°; C5-C7-N8-H18 -163°", "relative_energy_kj_per_mol": 0.6}
{"conformer": "3", "shape": "C1-C2-C3-N4 -122°; C2-C3-N4-C5 -107°; C3-N4-C5-O6 -1°; N4-C5-C7-N8 -14°; C5-C7-N8-H18 158°; hydrogen bond N4-H···N8 2.13 Å", "relative_energy_kj_per_mol": 0.7}
{"conformer": "4", "shape": "C1-C2-C3-N4 -4°; C2-C3-N4-C5 103°; C3-N4-C5-O6 6°; N4-C5-C7-N8 -9°; C5-C7-N8-H18 156°; hydrogen bond N4-H···N8 2.12 Å", "relative_energy_kj_per_mol": 0.9}
{"conformer": "5", "shape": "C1-C2-C3-N4 -121°; C2-C3-N4-C5 -110°; C3-N4-C5-O6 -3°; N4-C5-C7-N8 26°; C5-C7-N8-H18 -167°", "relative_energy_kj_per_mol": 1.3}